Conformers of O=C(O)c1cccnc1C(F)F, calculated (isolated molecules, atoms numbered as in the SMILES, hydrogens last, from a machine-learned potential, ±0.4 kJ/mol)

conformer: shape, relative energy (kJ/mol)
1: O1-C2-O3-H13 0°; O1-C2-C4-C5 160°; N8-C9-C10-F11 113°, 0.00
2: O1-C2-O3-H13 180°; O1-C2-C4-C5 -32°; N8-C9-C10-F11 130°, 7.52
3: O1-C2-O3-H13 171°; O1-C2-C4-C5 131°; N8-C9-C10-F11 124°, 23.82
4: O1-C2-O3-H13 172°; O1-C2-C4-C5 138°; N8-C9-C10-F11 59°, 26.22